Calculated geometry (gas phase, Å, at the energy minimum)

NCN(c1ccccc1)S(=O)(=O)[C@H]1CCC[C@]2(Br)[C@H](NO)CO[C@@H]12, C15H22BrN3O4S:

Rotational constants (GHz): 0.312, 0.148, 0.133

46
NCN(c1ccccc1)S(=O)(=O)[C@H]1CCC[C@]2(Br)[C@H](NO)CO[C@@H]12
H 0.169 2.448 -0.214
H -1.519 -1.436 0.485
O 1.426 1.596 1.782
H -2.475 -1.525 2.709
H -0.198 0.316 3.601
C -1.094 -0.426 0.589
H 4.223 0.435 -1.021
H -2.865 1.494 -1.081
C 0.339 -0.728 0.993
C -0.608 -0.673 3.390
C 2.193 0.249 -1.663
O -1.298 0.261 -0.627
C 0.988 2.324 -0.914
O 2.840 -0.318 1.104
N 1.675 1.050 -0.600
C -3.317 0.292 0.707
H -3.926 1.147 0.994
N -4.219 -0.845 0.875
H -3.805 -2.693 0.833
H 0.256 -0.119 -2.494
H 5.120 -0.907 -2.908
H 2.607 3.402 -1.503
H 0.574 2.209 -1.913
C 1.821 -1.028 -3.671
C -2.051 0.221 1.580
H -0.095 -2.411 2.234
H 3.577 -1.839 -4.603
Br -1.625 2.113 1.931
C 3.564 0.027 -1.772
C 1.319 -0.283 -2.610
C 3.189 -1.255 -3.780
S 1.671 0.485 0.920
H -5.067 -0.622 0.364
H -3.155 -0.236 -1.405
O -3.705 -1.996 0.180
H 2.185 3.619 0.063
H -0.602 -1.232 4.326
N 1.822 3.492 -0.872
C -2.048 -0.534 2.891
H 1.300 -1.496 2.766
C 4.057 -0.731 -2.828
C -2.716 0.482 -0.713
C 0.286 -1.397 2.382
H 1.143 -1.439 -4.405
H -2.681 -0.038 3.625
H 0.723 -1.456 0.273

NCN(c1ccccc1)S(=O)(=O)[C@H]1CCC[C@]2(Br)[C@@H](NO)CO[C@H]12, C15H22BrN3O4S:

Rotational constants (GHz): 0.303, 0.135, 0.119

46
NCN(c1ccccc1)S(=O)(=O)[C@H]1CCC[C@]2(Br)[C@@H](NO)CO[C@H]12
H 1.686 -3.544 -1.417
H -1.287 2.346 2.307
C 1.115 -2.281 0.224
H -2.705 3.474 -2.958
H -0.133 4.435 2.201
C 2.765 -1.652 -1.534
Br 2.275 -3.396 1.369
H -4.194 0.443 -0.324
O 2.293 1.992 1.042
C -3.424 1.148 -0.604
H 1.292 3.681 2.484
C -2.585 2.848 -2.085
C 1.531 -2.485 -1.225
O 0.137 -0.561 1.559
C -0.575 -1.764 1.808
H -0.957 -2.180 -0.253
H -0.657 3.666 -1.575
O -0.547 -4.659 -0.486
H 2.177 -0.669 1.267
C -1.435 2.966 -1.313
H -0.184 -2.276 2.693
H 3.342 0.366 -0.992
H -2.123 0.613 1.026
H 0.278 1.572 2.576
C -2.268 1.245 0.161
C 1.257 0.129 -0.488
C 1.254 -0.817 0.705
N 0.295 3.632 2.640
H 3.562 -1.945 -0.849
S 1.336 1.859 -0.015
H -4.479 1.866 -2.332
C -1.273 2.160 -0.187
N -0.103 2.272 0.622
C 2.470 -0.148 -1.397
O 1.517 2.566 -1.244
H 3.123 -1.865 -2.540
H -1.396 -5.077 -0.645
C -0.356 -2.595 0.560
H 0.320 0.031 -1.043
H 0.697 -2.170 -1.859
N -0.772 -3.962 0.753
C -0.221 2.410 2.102
H -1.621 -1.515 1.971
H -0.113 -4.399 1.393
H 2.266 0.298 -2.367
C -3.583 1.945 -1.733

NC(=O)c1cccnc1C(N)=O, C7H7N3O2:

Rotational constants (GHz): 1.147, 1.049, 0.566

19
NC(=O)c1cccnc1C(N)=O
N 0.593 -2.115 1.904
H 1.678 0.637 -3.178
C 1.630 -0.866 -1.642
O -0.946 2.938 -0.077
H 0.283 -2.684 2.669
C 0.206 -0.533 0.147
H -2.142 0.456 1.435
O -1.346 -0.981 1.962
N -2.152 1.385 1.028
C -0.215 0.714 -0.349
H 2.360 -1.517 -2.104
C -1.135 1.774 0.245
H -2.691 2.125 1.441
C 1.255 0.332 -2.233
N 1.131 -1.277 -0.483
H 0.058 2.096 -1.939
C 0.349 1.127 -1.561
C -0.273 -1.209 1.418
H 1.358 -2.402 1.317

CC(=O)O[C@H]1C[C@@H](Cl)C(=O)O1, C6H7ClO4:

Rotational constants (GHz): 1.588, 0.678, 0.587

18
CC(=O)O[C@H]1C[C@@H](Cl)C(=O)O1
H 2.957 0.858 -0.221
H -0.954 1.494 -0.040
C -1.542 -1.541 -1.237
O 0.788 1.179 1.961
H 3.308 1.333 1.461
Cl -0.392 0.467 -2.606
O -1.886 -2.418 -1.962
H -2.609 0.207 -1.908
O -0.994 -1.769 -0.007
C 1.378 0.514 1.149
C -1.447 0.529 -0.064
C -1.655 -0.035 -1.455
H -0.811 -0.654 1.684
H -2.409 0.609 0.441
C 2.836 0.592 0.827
H 3.297 -0.383 0.974
C -0.630 -0.562 0.619
O 0.766 -0.419 0.384